Distorted molecules, calculated forces (nN, ±0.014) and positions (pm). Atoms in the order of the SMILES, hydrogens last

N[C@H]1NC(=O)[C@H]1Oc1ccccc1

Energy above the relaxed shape: 54 zJ

N1: force (0.274, -1.504, -0.705); at (-332.6, 11.0, 72.7)
C2: force (2.482, -2.023, -4.154); at (-229.6, 3.8, 172.4)
N3: force (-1.055, 0.114, 0.035); at (-200.5, -130.0, 222.7)
C4: force (-0.608, 0.211, 1.167); at (-72.7, -142.1, 174.2)
O5: force (0.380, -0.547, -0.355); at (10.1, -227.7, 187.2)
C6: force (-1.017, 1.524, 1.195); at (-76.4, 0.0, 117.0)
O7: force (-0.013, 0.038, -0.032); at (-71.3, 15.8, -21.3)
C8: force (1.726, -0.479, -0.443); at (53.6, 25.6, -77.2)
C9: force (0.229, -0.348, 2.040); at (63.1, 89.7, -201.2)
C10: force (-1.991, 1.038, -3.013); at (187.5, 103.9, -260.8)
C11: force (2.202, -0.514, 2.708); at (298.5, 49.6, -205.5)
C12: force (-2.238, -0.765, -0.715); at (293.8, -10.7, -79.7)
C13: force (-0.847, -0.135, 1.856); at (169.9, -29.3, -18.5)
H14: force (-0.380, 0.901, 1.504); at (-303.7, -35.1, -15.7)
H15: force (0.072, 0.251, -0.067); at (-359.6, 105.8, 53.2)
H16: force (-0.477, 1.696, 2.237); at (-245.2, 77.9, 243.8)
H17: force (0.619, 0.176, -0.187); at (-262.6, -194.1, 271.1)
H18: force (-0.322, -0.853, -0.599); at (-10.5, 72.4, 170.0)
H19: force (-0.763, 0.398, -0.823); at (-25.8, 133.9, -239.0)
H20: force (0.096, -0.488, 1.212); at (192.2, 154.4, -359.2)
H21: force (0.903, 0.286, -1.274); at (396.0, 60.5, -245.5)
H22: force (0.695, 0.105, 0.141); at (379.1, -57.3, -35.0)
H23: force (0.035, 0.917, -1.728); at (163.2, -85.0, 78.5)

C#CNC(=S)Nc1ccc(F)cc1

Energy above the relaxed shape: 1116 zJ

C1: force (7.709, -7.691, -6.904); at (-46.2, 96.2, 411.2)
C2: force (-12.640, 10.334, 9.383); at (35.7, 19.2, 341.5)
N3: force (4.546, -0.873, 33.281); at (108.4, -62.2, 272.3)
C4: force (1.361, -3.715, -40.013); at (133.4, -73.3, 163.1)
S5: force (-0.929, 1.719, 3.465); at (255.8, -162.8, 77.1)
N6: force (-0.290, 2.359, 7.605); at (21.1, -21.4, 79.2)
C7: force (-1.842, -0.228, 4.953); at (-8.3, -9.7, -58.2)
C8: force (-0.874, 3.103, -10.507); at (38.4, -109.2, -140.1)
C9: force (-8.148, 7.769, 10.200); at (12.7, -86.3, -288.3)
C10: force (9.227, -5.278, 4.521); at (-102.5, 18.6, -324.7)
F11: force (-1.134, 0.220, -3.225); at (-124.1, 45.9, -448.7)
C12: force (-2.701, 0.003, 5.417); at (-134.9, 104.7, -226.3)
C13: force (2.508, 4.094, -0.733); at (-110.7, 82.4, -85.3)
H14: force (0.660, 0.102, -0.104); at (-133.8, 129.7, 463.6)
H15: force (-3.536, 0.768, -1.607); at (196.6, -98.6, 330.3)
H16: force (3.364, -2.668, -4.085); at (-49.2, 35.5, 147.7)
H17: force (0.459, -1.219, 0.394); at (117.1, -172.6, -110.1)
H18: force (2.666, -5.584, -5.926); at (34.1, -150.0, -358.4)
H19: force (-1.271, 1.903, -1.740); at (-206.6, 180.3, -235.4)
H20: force (0.864, -5.115, -4.379); at (-134.6, 177.4, -0.5)